Calculated acidities (gas phase, 298.15 K, ±1.8 kJ/mol)

FCOCS:

| ion formed | atom | deprotonation enthalpy (kJ/mol) |
| --- | --- | --- |
| FCOC[S-] | S | 1438 |

N#CCCOCC1CO1:

| ion formed | atom | deprotonation enthalpy (kJ/mol) |
| --- | --- | --- |
| N#C[CH-]COCC1CO1 | C | 1515 |